**Conformers, calculated (gas phase, atoms numbered as in the SMILES, hydrogens last, machine-learned potential, ±0.1 kcal/mol)**

**COCCC(=N)[Si](C)(C)C**

conformer: shape, energy above the lowest (kcal/mol)
1: C1-O2-C3-C4 -176°; O2-C3-C4-C5 65°; C3-C4-C5-N6 99°; C4-C5-Si7-C8 -23°, 0.00
2: C1-O2-C3-C4 -180°; O2-C3-C4-C5 178°; C3-C4-C5-N6 -2°; C4-C5-Si7-C8 53°, 0.53
3: C1-O2-C3-C4 175°; O2-C3-C4-C5 -66°; C3-C4-C5-N6 -69°; C4-C5-Si7-C8 177°, 0.53
4: C1-O2-C3-C4 -175°; O2-C3-C4-C5 66°; C3-C4-C5-N6 98°; C4-C5-Si7-C8 -22°, 0.77
5: C1-O2-C3-C4 180°; O2-C3-C4-C5 177°; C3-C4-C5-N6 87°; C4-C5-Si7-C8 170°, 1.85

**COc1ccc(C(=N)CC(C)=O)cc1**

1: C1-O2-C3-C4 179°; C5-C6-C7-N8 -26°; C6-C7-C9-C10 91°; C7-C9-C10-C11 78°, 0.00
2: C1-O2-C3-C4 -180°; C5-C6-C7-N8 2°; C6-C7-C9-C10 68°; C7-C9-C10-C11 49°, 0.18
3: C1-O2-C3-C4 180°; C5-C6-C7-N8 151°; C6-C7-C9-C10 94°; C7-C9-C10-C11 79°, 0.29
4: C1-O2-C3-C4 178°; C5-C6-C7-N8 17°; C6-C7-C9-C10 60°; C7-C9-C10-C11 51°, 0.44
5: C1-O2-C3-C4 -180°; C5-C6-C7-N8 -178°; C6-C7-C9-C10 67°; C7-C9-C10-C11 46°, 0.47

**COc1ccc(C(=N)CC2CCC2)cc1**

1: C1-O2-C3-C4 0°; C5-C6-C7-N8 -173°; C6-C7-C9-C10 74°; C7-C9-C10-C11 172°, 0.00
2: C1-O2-C3-C4 0°; C5-C6-C7-N8 -176°; C6-C7-C9-C10 177°; C7-C9-C10-C11 -174°, 0.02
3: C1-O2-C3-C4 180°; C5-C6-C7-N8 169°; C6-C7-C9-C10 -71°; C7-C9-C10-C11 -64°, 0.03
4: C1-O2-C3-C4 0°; C5-C6-C7-N8 37°; C6-C7-C9-C10 65°; C7-C9-C10-C11 64°, 0.73
5: C1-O2-C3-C4 179°; C5-C6-C7-N8 16°; C6-C7-C9-C10 84°; C7-C9-C10-C11 -73°, 0.97

**COc1ccc(C(=N)CCl)cc1**

1: C1-O2-C3-C4 180°; C5-C6-C7-N8 0°; C6-C7-C9-Cl10 180°, 0.00
2: C1-O2-C3-C4 0°; C5-C6-C7-N8 0°; C6-C7-C9-Cl10 180°, 0.03
3: C1-O2-C3-C4 -2°; C5-C6-C7-N8 -179°; C6-C7-C9-Cl10 73°, 1.58
4: C1-O2-C3-C4 180°; C5-C6-C7-N8 26°; C6-C7-C9-Cl10 59°, 1.59
5: C1-O2-C3-C4 -180°; C5-C6-C7-N8 -178°; C6-C7-C9-Cl10 73°, 1.68

**COc1ccc(C(=N)Cc2ccc(Cl)cc2)cc1**

1: C1-O2-C3-C4 0°; C5-C6-C7-N8 -180°; C6-C7-C9-C10 180°; C7-C9-C10-C11 89°, 0.00
2: C1-O2-C3-C4 179°; C5-C6-C7-N8 -3°; C6-C7-C9-C10 71°; C7-C9-C10-C11 35°, 0.67
3: C1-O2-C3-C4 -1°; C5-C6-C7-N8 -5°; C6-C7-C9-C10 72°; C7-C9-C10-C11 -145°, 0.80
4: C1-O2-C3-C4 -180°; C5-C6-C7-N8 36°; C6-C7-C9-C10 66°; C7-C9-C10-C11 65°, 1.22
5: C1-O2-C3-C4 178°; C5-C6-C7-N8 147°; C6-C7-C9-C10 -60°; C7-C9-C10-C11 -55°, 1.24

**COc1ccc(CC(=N)CC(C)=O)cc1**

1: C1-O2-C3-C4 0°; C5-C6-C7-C8 93°; C6-C7-C8-N9 5°; C7-C8-C10-C11 86°; C8-C10-C11-C12 91°, 0.00
2: C1-O2-C3-C4 1°; C5-C6-C7-C8 108°; C6-C7-C8-N9 139°; C7-C8-C10-C11 -54°; C8-C10-C11-C12 163°, 0.71
3: C1-O2-C3-C4 0°; C5-C6-C7-C8 107°; C6-C7-C8-N9 138°; C7-C8-C10-C11 -55°; C8-C10-C11-C12 166°, 0.71
4: C1-O2-C3-C4 -179°; C5-C6-C7-C8 91°; C6-C7-C8-N9 -8°; C7-C8-C10-C11 -76°; C8-C10-C11-C12 -166°, 0.71
5: C1-O2-C3-C4 -179°; C5-C6-C7-C8 -104°; C6-C7-C8-N9 -138°; C7-C8-C10-C11 55°; C8-C10-C11-C12 -165°, 0.83